# Computed acidities of NCC(O)C=CC=O (isolated molecules, 298.15 K, ±0.02 eV)

ion formed,atom,deprotonation enthalpy (eV)
NCC([O-])C=CC=O,O,15.506
[NH-]CC(O)C=CC=O,N,16.070